Computed isomers (isolated molecules, 298.15 K)

**C11H14O2 (±0.2 kcal/mol)**

| isomer | enthalpy above the lowest of these (kcal/mol) |
| --- | --- |
| CC(=O)/C=C/C=C/C=C\CC(C)=O | 1.0 |
| CC(=O)/C=C/C=C\C=C/CC(C)=O | 3.1 |
| CC(=O)/C=C/C=C\C=C\CC(C)=O | 1.5 |
| CC(=O)/C=C/C=C/C=C/CC(C)=O | 0.0 |

**C8H7F3O (±0.2 kcal/mol)**

| isomer | enthalpy above the lowest of these (kcal/mol) |
| --- | --- |
| C#CCCC(=O)/C=C\C(F)(F)F | 5.0 |
| C#CCCC(=O)/C=C/C(F)(F)F | 0.0 |

**C13H14O (±0.2 kcal/mol)**

| isomer | enthalpy above the lowest of these (kcal/mol) |
| --- | --- |
| C=C/C=C/OCC(=C)c1ccccc1 | 0.0 |
| C=C/C=C\OCC(=C)c1ccccc1 | 0.5 |

**C7H7NO2 (±0.2 kcal/mol)**

| isomer | enthalpy above the lowest of these (kcal/mol) |
| --- | --- |
| C#C[C@@H](C=O)/C=C/C(N)=O | 0.0 |
| C#C[C@@H](C=O)/C=C\C(N)=O | 0.9 |

**C7H10OS (±0.4 kcal/mol)**

| isomer | enthalpy above the lowest of these (kcal/mol) |
| --- | --- |
| CCc1ccc(OC)s1 | 0.3 |
| S/C=C\[C@@H]1C[C@@H]1[C@@H]1CO1 | 44.5 |
| CSC1=CCC[C@@H]1C=O | 0.0 |

**C4H9N4P (±0.4 kcal/mol)**

| isomer | enthalpy above the lowest of these (kcal/mol) |
| --- | --- |
| CC[P@@](C)c1nn[nH]n1 | 37.5 |
| Cn1nnnc1P(C)C | 37.2 |
| CP(C)n1cnc(N)n1 | 0.0 |

**C14H24N4S (±0.8 kcal/mol)**

| isomer | enthalpy above the lowest of these (kcal/mol) |
| --- | --- |
| CC(C)[C@@H]1CCN(CCCc2cnncn2)CSC1 | 23.6 |
| C(Cc1nnn[nH]1)C[C@@H]1CCSC[C@@H]2CCC[C@H]2C1 | 10.7 |
| C[C@@H]1CCC[C@@H](C[C@H]2NCS[C@H]3NC[C@H](C#N)[C@@H]32)N1 | 0.0 |

**C8H15NO2S2 (±0.2 kcal/mol)**

| isomer | enthalpy above the lowest of these (kcal/mol) |
| --- | --- |
| NS(=O)(=O)[C@@H]1CC[C@H]2CCC[C@H]2S1 | 1.5 |
| NS(=O)(=O)[C@@H]1CC[C@@H]2CCC[C@@H]2S1 | 2.2 |
| NS(=O)(=O)[C@@H]1CC[C@H]2CCC[C@@H]2S1 | 3.1 |
| NS(=O)(=O)[C@@H]1CC[C@@H]2CCC[C@H]2S1 | 0.0 |